## Computed conformers (gas phase, atoms numbered as in the SMILES, hydrogens last, ±0.004 eV)

### C=C(C)COC(=N)CC(C)C

conformer: shape, relative energy (eV)
- 1: C1-C2-C4-O5 123°; C2-C4-O5-C6 174°; C4-O5-C6-N7 0°; O5-C6-C8-C9 56°; C6-C8-C9-C10 58°, 0.000
- 2: C1-C2-C4-O5 122°; C2-C4-O5-C6 176°; C4-O5-C6-N7 0°; O5-C6-C8-C9 -64°; C6-C8-C9-C10 176°, 0.006
- 3: C1-C2-C4-O5 -3°; C2-C4-O5-C6 177°; C4-O5-C6-N7 0°; O5-C6-C8-C9 -62°; C6-C8-C9-C10 -59°, 0.011
- 4: C1-C2-C4-O5 -123°; C2-C4-O5-C6 -174°; C4-O5-C6-N7 -2°; O5-C6-C8-C9 -99°; C6-C8-C9-C10 59°, 0.027
- 5: C1-C2-C4-O5 -122°; C2-C4-O5-C6 -174°; C4-O5-C6-N7 -1°; O5-C6-C8-C9 -88°; C6-C8-C9-C10 -64°, 0.042

### CC(=O)C[SiH2]OCF

- 1: C1-C2-C4-Si5 -91°; C2-C4-Si5-O6 -57°; C4-Si5-O6-C7 -40°; Si5-O6-C7-F8 -51°, 0.000
- 2: C1-C2-C4-Si5 -97°; C2-C4-Si5-O6 60°; C4-Si5-O6-C7 83°; Si5-O6-C7-F8 -67°, 0.010
- 3: C1-C2-C4-Si5 -84°; C2-C4-Si5-O6 -60°; C4-Si5-O6-C7 55°; Si5-O6-C7-F8 39°, 0.016
- 4: C1-C2-C4-Si5 111°; C2-C4-Si5-O6 -67°; C4-Si5-O6-C7 92°; Si5-O6-C7-F8 -74°, 0.032

### O[C@]1(OC(F)(F)F)CCCN1

- 1: H12-O1-C2-O3 -85°; O1-C2-O3-C4 -43°; C2-O3-C4-F5 80°, 0.000
- 2: H12-O1-C2-O3 -114°; O1-C2-O3-C4 42°; C2-O3-C4-F5 41°, 0.033
- 3: H12-O1-C2-O3 51°; O1-C2-O3-C4 46°; C2-O3-C4-F5 163°, 0.055
- 4: H12-O1-C2-O3 -81°; O1-C2-O3-C4 75°; C2-O3-C4-F5 80°, 0.078
- 5: H12-O1-C2-O3 -42°; O1-C2-O3-C4 165°; C2-O3-C4-F5 163°, 0.080

### CS(=O)(=O)[C@H]1C[C@H]1c1ccc(C(F)(F)F)cc1

- 1: C1-S2-C5-C6 -136°; C6-C7-C8-C9 0°; C10-C11-C12-F13 -154°, 0.000
- 2: C1-S2-C5-C6 90°; C6-C7-C8-C9 -41°; C10-C11-C12-F13 -90°, 0.046
- 3: C1-S2-C5-C6 -24°; C6-C7-C8-C9 -41°; C10-C11-C12-F13 -155°, 0.130

### CO[C@H]1CC[C@@H]1C(=O)Nc1[nH]nc2cc(N)ccc12

- 1: C1-O2-C3-C4 74°; C5-C6-C7-O8 21°; C6-C7-N9-C10 179°; C7-N9-C10-N11 0°; C14-C15-N16-H32 148°; hydrogen bond N11-H···O8 2.08 Å, 0.000
- 2: C1-O2-C3-C4 75°; C5-C6-C7-O8 21°; C6-C7-N9-C10 178°; C7-N9-C10-N11 2°; C14-C15-N16-H32 -149°; hydrogen bond N11-H···O8 2.09 Å, 0.001
- 3: C1-O2-C3-C4 180°; C5-C6-C7-O8 -50°; C6-C7-N9-C10 178°; C7-N9-C10-N11 0°; C14-C15-N16-H32 149°; hydrogen bond N11-H···O8 2.07 Å, 0.037
- 4: C1-O2-C3-C4 180°; C5-C6-C7-O8 -124°; C6-C7-N9-C10 -179°; C7-N9-C10-N11 0°; C14-C15-N16-H32 149°; hydrogen bond N11-H···O8 2.08 Å, 0.082

### CN(C)[C@H]1CCC[C@H]2CCC[C@H]21

- 1: C1-N2-C4-C5 55°; N2 on C4 equatorial; C9 on C8 equatorial; C11 on C12 axial, 0.000
- 2: C1-N2-C4-C5 -58°; N2 on C4 equatorial; C9 on C8 equatorial; C11 on C12 axial, 0.066
- 3: C1-N2-C4-C5 -44°; N2 on C4 equatorial; C9 on C8 equatorial; C11 on C12 axial, 0.078
- 4: C1-N2-C4-C5 59°, 0.240
- 5: C1-N2-C4-C5 23°, 0.294